Enthalpies of isomers (computed, gas phase, 298.15 K):

**C18H27NO (±4 kJ/mol)**

isomer: enthalpy above the lowest of these (kJ/mol)
C[C@@H]1CCC[C@H](C(C)(C)C)[C@@H]1C(=O)Nc1ccccc1: 0.0
c1ccc2c(c1)CCN[C@@H]2CCC[C@H]1CCCCOC1: 138.6
C[C@@]1(C#CC2CCCCC2)CCCN(C#CCCO)C1: 442.9
CCOc1c(C)cccc1/C=C(/C)[C@@H]1CCCCCN1: 174.9
CCc1cc(N(C)[C@@H]2C[C@H]3CCOC[C@H]3C2)ccc1C: 138.0
C(#C[C@@H]1C[C@@H]2CCCC[C@@H]2O1)[C@@H]1C[C@@H]2CCC[C@H]2CN1: 265.6
C#C[C@@H]1CC[C@@]2(C=O)CCCC[C@]23CCCNC[C@@]13C: 299.8
C#C[C@@]1(CN[C@H]2CC[C@@H]3CCC[C@@H]32)CCC[C@H]1C(C)=O: 256.3

**C14H11Br (±1 kJ/mol)**

Brc1cccc(/C=C\c2ccccc2)c1: 12.0
Brc1cccc(/C=C/c2ccccc2)c1: 0.0